**Computed reaction thermochemistry (gas phase, 298.15 K, ±3 kJ/mol)**

reaction	type	reaction enthalpy (kJ/mol)	Gibbs energy of reaction (kJ/mol)
O=CC1CCCCC1[N+](=O)[O-] + OO (hydrogen peroxide) ⇌ O=C(O)C1CCCCC1[N+](=O)[O-] + O (water)	oxidation of the C(=O)-H group with hydrogen peroxide	-371	-365
O=CC1CCCCC1[N+](=O)[O-] + CN (methylamine) ⇌ CN=CC1CCCCC1[N+](=O)[O-] + O (water)	imine formation with methylamine	-27	-21
O=CC1CCCCC1[N+](=O)[O-] + NO (hydroxylamine) ⇌ O=[N+]([O-])C1CCCCC1C=NO + O (water)	oxime formation	-55	-49
O=CC1CCCCC1[N+](=O)[O-] + C (methane) ⇌ C=O (formaldehyde) + CC1CCCCC1[N+](=O)[O-]	exchange of groups with methane	36	32
O=[N+]([O-])C1CCCCC1Br + N (ammonia) ⇌ NC1CCCCC1[N+](=O)[O-] + Br (hydrogen bromide)	exchange of bromine for amino	11	14
O=[N+]([O-])C1CCCCC1Br + ClCl (chlorine) ⇌ O=[N+]([O-])C1CC(Cl)CCC1Br + Cl (hydrogen chloride)	chlorination of a saturated carbon	-128	-124
O=[N+]([O-])C1CCCCC1Br + ClCl (chlorine) ⇌ O=[N+]([O-])C1CCCCC1(Cl)Br + Cl (hydrogen chloride)	chlorination of a saturated carbon	-101	-95
O=[N+]([O-])C1CCCCC1Br + 3 [H][H] (hydrogen) ⇌ NC1CCCCC1Br + 2 O (water)	reduction of the nitro group with hydrogen	-441	-427
O=[N+]([O-])C1CCCCC1CO + ClCl (chlorine) ⇌ O=[N+]([O-])C1CCC(Cl)CC1CO + Cl (hydrogen chloride)	chlorination of a saturated carbon	-131	-128
O=[N+]([O-])C1CCCCC1CO + 3 [H][H] (hydrogen) ⇌ NC1CCCCC1CO + 2 O (water)	reduction of the nitro group with hydrogen	-437	-420
O=[N+]([O-])C1CCCCC1CO ⇌ C=C1CCCCC1[N+](=O)[O-] + O (water)	loss of water	41	-5
O=[N+]([O-])C1CCCCC1CO ⇌ O=CC1CCCCC1[N+](=O)[O-] + [H][H] (hydrogen)	loss of hydrogen from the alcohol	76	40
O=[N+]([O-])C1CCCCC1Cc1ccccc1 + ClCl (chlorine) ⇌ O=[N+]([O-])C1CCCCC1Cc1ccc(Cl)cc1 + Cl (hydrogen chloride)	chlorination of the aromatic ring	-123	-120
O=[N+]([O-])C1CCCCC1Cc1ccccc1 + ClCl (chlorine) ⇌ O=[N+]([O-])C1CCCCC1Cc1ccccc1Cl + Cl (hydrogen chloride)	chlorination of the aromatic ring	-124	-122
O=[N+]([O-])C1CCCCC1Cc1ccccc1 + 3 [H][H] (hydrogen) ⇌ NC1CCCCC1Cc1ccccc1 + 2 O (water)	reduction of the nitro group with hydrogen	-424	-411
O=[N+]([O-])C1CCCCC1Cc1ccccc1 + O[N+](=O)[O-] (nitric acid) ⇌ O=[N+]([O-])c1cccc(CC2CCCCC2[N+](=O)[O-])c1 + O (water)	nitration of the aromatic ring with nitric acid	-129	-122
O=[N+]([O-])C1CCCCC1Cl + O (water) ⇌ O=[N+]([O-])C1CCCCC1O + Cl (hydrogen chloride)	exchange of chlorine for hydroxyl	11	15
O=[N+]([O-])C1CCCCC1Cl + ClCl (chlorine) ⇌ O=[N+]([O-])C1CCCC(Cl)C1Cl + Cl (hydrogen chloride)	chlorination of a saturated carbon	-119	-115
O=[N+]([O-])C1CCCCC1Cl ⇌ O=[N+]([O-])C1C=CCCC1 + Cl (hydrogen chloride)	loss of hydrogen chloride	66	20
O=[N+]([O-])C1CCCCC1Cl + ClCl (chlorine) ⇌ O=[N+]([O-])C1CC(Cl)CCC1Cl + Cl (hydrogen chloride)	chlorination of a saturated carbon	-127	-124
O=[N+]([O-])C1CCCCC1S + ClCl (chlorine) ⇌ O=[N+]([O-])C1CCCC(Cl)C1S + Cl (hydrogen chloride)	chlorination of a saturated carbon	-118	-116
O=[N+]([O-])C1CCCCC1S + 3 [H][H] (hydrogen) ⇌ NC1CCCCC1S + 2 O (water)	reduction of the nitro group with hydrogen	-435	-421
O=[N+]([O-])C1CCCCC1S + ClCl (chlorine) ⇌ O=[N+]([O-])C1C(S)CCCC1Cl + Cl (hydrogen chloride)	chlorination of a saturated carbon	-120	-118
O=[N+]([O-])C1CCCCC1c1ccccc1 + O[N+](=O)[O-] (nitric acid) ⇌ O=[N+]([O-])c1ccc(C2CCCCC2[N+](=O)[O-])cc1 + O (water)	nitration of the aromatic ring with nitric acid	-127	-121
O=[N+]([O-])C1CCCCC1c1ccccc1 + ClCl (chlorine) ⇌ O=[N+]([O-])C1CCCCC1c1cccc(Cl)c1 + Cl (hydrogen chloride)	chlorination of the aromatic ring	-123	-121
O=[N+]([O-])C1CCCCC1c1ccccc1 + ClCl (chlorine) ⇌ O=[N+]([O-])C1CCCCC1c1ccc(Cl)cc1 + Cl (hydrogen chloride)	chlorination of the aromatic ring	-123	-120
O=[N+]([O-])C1CCCCC1c1ccccc1 + O[N+](=O)[O-] (nitric acid) ⇌ O=[N+]([O-])c1ccccc1C1CCCCC1[N+](=O)[O-] + O (water)	nitration of the aromatic ring with nitric acid	-114	-106
OC1CCCCC1Cc1ccccc1 + O[N+](=O)[O-] (nitric acid) ⇌ O=[N+]([O-])c1ccccc1CC1CCCCC1O + O (water)	nitration of the aromatic ring with nitric acid	-121	-114
OC1CCCCC1Cc1ccccc1 ⇌ O=C1CCCCC1Cc1ccccc1 + [H][H] (hydrogen)	loss of hydrogen from the alcohol	62	23
OC1CCCCC1Cc1ccccc1 + C (methane) ⇌ CC1CCCCC1O + Cc1ccccc1 (toluene)	exchange of groups with methane	14	0
OC1CCCCC1Cc1ccccc1 ⇌ C1=CC(Cc2ccccc2)CCC1 + O (water)	loss of water	46	-4